# Proton affinities, computed (gas phase, 298.15 K, machine-learned potential, ±2 kJ/mol)

## CC(=O)NCC(=O)OCC=O

ion formed	atom	proton affinity (kJ/mol)
CC(=[OH+])NCC(=O)OCC=O	O	904

## CC(=O)NCC(=O)OCCN

ion formed	atom	proton affinity (kJ/mol)
CC(=O)NCC(=O)OCC[NH3+]	N	993